Distorted molecules, calculated positions (Å) and forces (eV/Å, ±0.009). Atoms in the order of the SMILES, hydrogens last

**C=Cc1cccc(-c2ccc(C(F)(F)F)cc2)c1**

Energy above the relaxed shape: 2.305 eV

{"atoms": ["C", "C", "C", "C", "C", "C", "C", "C", "C", "C", "C", "C", "F", "F", "F", "C", "C", "C", "H", "H", "H", "H", "H", "H", "H", "H", "H", "H", "H"],
 "positions": [[-1.228, 5.156, 0.937], [-0.968, 3.919, 0.305], [-1.055, 2.597, 0.959], [-1.542, 2.241, 2.132], [-1.621, 0.983, 2.613], [-0.915, 0.028, 1.916], [-0.442, 0.184, 0.688], [0.157, -0.806, -0.141], [1.411, -0.654, -0.862], [1.985, -1.699, -1.484], [1.39, -2.93, -1.642], [1.968, -4.022, -2.413], [1.67, -5.204, -1.973], [1.733, -3.874, -3.663], [3.344, -4.008, -2.307], [0.189, -3.166, -0.916], [-0.348, -2.18, -0.142], [-0.364, 1.607, 0.176], [-1.509, 5.1, 2.017], [-1.126, 6.039, 0.43], [-0.567, 3.856, -0.651], [-2.003, 3.103, 2.702], [-2.024, 0.819, 3.569], [-1.053, -1.053, 2.35], [1.788, 0.341, -0.802], [2.909, -1.499, -2.042], [-0.247, -4.112, -0.915], [-1.33, -2.354, 0.355], [0.034, 1.722, -0.772]],
 "forces": [[0.179, -5.55, 0.593], [-1.257, 2.964, 3.837], [3.876, -0.236, -5.676], [-3.145, 3.111, 3.616], [1.423, 0.226, -0.068], [-2.67, -4.809, 3.084], [1.889, 5.197, -3.221], [1.851, -4.351, -1.105], [-3.582, 1.249, 2.527], [1.916, -0.31, -2.504], [-2.163, 0.155, 2.481], [3.362, 0.871, 1.454], [-1.381, -1.56, 0.06], [-0.942, -0.432, -2.626], [-0.105, 0.452, -0.029], [1.881, 0.863, -0.679], [-1.407, 2.719, 0.47], [-2.626, -3.099, 3.88], [0.125, 0.467, -1.155], [0.22, 2.06, -0.957], [0.363, 0.299, -1.664], [0.326, -1.249, -0.371], [-0.48, -0.437, 0.863], [0.746, 1.926, -0.913], [0.875, 0.313, -0.263], [-0.228, -0.224, 0.379], [-0.647, -1.352, -0.139], [1.002, 0.036, -0.248], [0.598, 0.703, -1.621]]}

**N#C[C@@H]1C[C@@H]1/C=C\N**

Energy above the relaxed shape: 0.258 eV

{"atoms": ["N", "C", "C", "C", "C", "C", "C", "N", "H", "H", "H", "H", "H", "H", "H", "H"],
 "positions": [[-1.682, 1.64, -1.52], [-0.841, 0.793, -1.489], [0.182, -0.156, -1.398], [-0.244, -1.638, -1.203], [0.427, -0.928, -0.079], [-0.281, -0.523, 1.131], [-0.091, 0.659, 1.746], [0.823, 1.655, 1.352], [1.007, 0.002, -2.108], [0.307, -2.371, -1.74], [-1.3, -1.807, -1.035], [1.539, -1.132, 0.022], [-0.986, -1.207, 1.564], [-0.618, 0.888, 2.663], [1.128, 1.56, 0.394], [0.599, 2.556, 1.659]],
 "forces": [[2.441, -2.521, 0.019], [-3.367, 3.531, 0.089], [0.814, -1.827, -0.546], [-0.184, 1.051, 0.767], [2.188, 0.22, -0.783], [-0.201, 0.422, 0.559], [0.567, 0.487, -0.203], [-0.28, -2.418, -0.166], [-0.323, -0.107, 0.605], [0.189, -0.383, -0.349], [0.065, -0.025, -0.316], [-1.436, 0.137, -0.001], [-0.139, -0.154, 0.126], [-0.041, -0.038, -0.092], [-0.051, 0.374, 0.158], [-0.242, 1.249, 0.132]]}